Computed bonds broken and formed (isolated molecules, 298.15 K, bond dissociation enthalpies in kJ/mol, machine-learned potential, ±2 kJ/mol)

NC(=O)C(N)C(=O)OCO + ClCl -> Cl + NC(=O)C(N)C(=O)OC(O)Cl; broken H-C in NC(=O)C(N)C(=O)OCO 414, Cl-Cl in ClCl 242; formed H-Cl in Cl 431, C-Cl in NC(=O)C(N)C(=O)OC(O)Cl 346; ΔH 656 - 777 = -121 kJ/mol

Nc1ncccc1-c1ccc(F)cc1 + CCl -> C + Nc1ncccc1-c1ccc(F)cc1Cl; broken H-C in Nc1ncccc1-c1ccc(F)cc1 473, C-Cl in CCl 350; formed H-C in C 438, C-Cl in Nc1ncccc1-c1ccc(F)cc1Cl 400; ΔH 823 - 838 = -15 kJ/mol